## Conformers of CC[C@@H]1C(=O)OC[C@@H]1COC (computed, gas phase, atoms numbered as in the SMILES, hydrogens last, ±0.4 kJ/mol)

| conformer | shape | relative energy (kJ/mol) |
| --- | --- | --- |
| 1 | C1-C2-C3-C4 -74°; C7-C8-C9-O10 65°; C8-C9-O10-C11 -179° | 0.0 |
| 2 | C1-C2-C3-C4 -171°; C7-C8-C9-O10 -56°; C8-C9-O10-C11 -175° | 0.9 |
| 3 | C1-C2-C3-C4 -74°; C7-C8-C9-O10 -57°; C8-C9-O10-C11 -179° | 3.0 |
| 4 | C1-C2-C3-C4 -67°; C7-C8-C9-O10 -179°; C8-C9-O10-C11 -179° | 4.2 |
| 5 | C1-C2-C3-C4 -66°; C7-C8-C9-O10 63°; C8-C9-O10-C11 -179° | 4.3 |